## Calculated electron affinities of radicals (gas phase, 298.15 K, machine-learned potential, ±2 kJ/mol)

radical: anion | electron affinity (kJ/mol)
- O=C1[CH]C(S)CN1C(F)(F)F: O=C1[CH-]C(S)CN1C(F)(F)F | 243
- O=C1CC([S])CN1C(F)(F)F: O=C1CC([S-])CN1C(F)(F)F | 280
- N#C[C]1CCC(N)C1: N#C[C-]1CCC(N)C1 | 118
- N#CC1CCC([NH])C1: N#CC1CCC([NH-])C1 | 138
- [O]Cc1cc(C(F)(F)F)ccn1: [O-]Cc1cc(C(F)(F)F)ccn1 | 239
- [C]#CC1CCN(C(=O)OC)C(=O)C1: [C-]#CC1CCN(C(=O)OC)C(=O)C1 | 321
- C#CC1[CH]C(=O)N(C(=O)OC)CC1: C#CC1[CH-]C(=O)N(C(=O)OC)CC1 | 206
- CP(C)c1ccc2c([C](C#N)Cc3c[nH]cn3)[nH]cc2c1: CP(C)c1ccc2c([C-](C#N)Cc3c[nH]cn3)[nH]cc2c1 | 143
- CP(C)c1ccc2c(C(C#N)CC3=C[N]C=N3)[nH]cc2c1: CP(C)c1ccc2c(C(C#N)Cc3c[n-]cn3)[nH]cc2c1 | 347
- CP(C)c1ccc2c(c1)=C[N]C=2C(C#N)Cc1c[nH]cn1: CP(C)c1ccc2c(C(C#N)Cc3c[nH]cn3)[n-]cc2c1 | 255